## Conformers of CO[C@](O)(COC(C)=O)C1CC1 (calculated, isolated molecules, atoms numbered as in the SMILES, hydrogens last, machine-learned potential, ±0.4 kJ/mol)

| conformer | shape | relative energy (kJ/mol) |
| --- | --- | --- |
| 1 | C1-O2-C3-O4 -61°; O2-C3-O4-H16 -77°; O2-C3-C5-O6 31°; C3-C5-O6-C7 69°; C5-O6-C7-C8 179°; hydrogen bond O4-H···O9 1.82 Å | 0.0 |
| 2 | C1-O2-C3-O4 63°; O2-C3-O4-H16 75°; O2-C3-C5-O6 -51°; C3-C5-O6-C7 -99°; C5-O6-C7-C8 177° | 5.8 |
| 3 | C1-O2-C3-O4 58°; O2-C3-O4-H16 77°; O2-C3-C5-O6 -171°; C3-C5-O6-C7 -179°; C5-O6-C7-C8 179° | 11.8 |
| 4 | C1-O2-C3-O4 -164°; O2-C3-O4-H16 -57°; O2-C3-C5-O6 58°; C3-C5-O6-C7 -101°; C5-O6-C7-C8 172° | 13.4 |
| 5 | C1-O2-C3-O4 66°; O2-C3-O4-H16 54°; O2-C3-C5-O6 -57°; C3-C5-O6-C7 180°; C5-O6-C7-C8 180° | 13.8 |